Calculated conformers (gas phase, atoms numbered as in the SMILES, hydrogens last, ±0.4 kJ/mol):

**O=C(Nc1ccccc1)c1cnccc1/N=C/c1nn[nH]n1**

| conformer | shape | relative energy (kJ/mol) |
| --- | --- | --- |
| 1 | O1-C2-N3-C4 -1°; C2-N3-C4-C5 -175°; O1-C2-C10-C11 -11°; C14-C15-N16-C17 43°; N16-C17-C18-N19 -5°; hydrogen bond N3-H···N16 1.90 Å | 0.0 |
| 2 | O1-C2-N3-C4 -2°; C2-N3-C4-C5 -178°; O1-C2-C10-C11 -13°; C14-C15-N16-C17 45°; N16-C17-C18-N19 176°; hydrogen bond N3-H···N16 1.90 Å | 1.0 |

**O=C(Nc1ccccc1)c1cnccc1/N=C\c1nn[nH]n1**

| conformer | shape | relative energy (kJ/mol) |
| --- | --- | --- |
| 1 | O1-C2-N3-C4 -3°; C2-N3-C4-C5 -180°; O1-C2-C10-C11 -25°; C14-C15-N16-C17 83°; N16-C17-C18-N19 -178°; hydrogen bond N3-H···N16 2.07 Å | 0.0 |
| 2 | O1-C2-N3-C4 3°; C2-N3-C4-C5 179°; O1-C2-C10-C11 22°; C14-C15-N16-C17 -77°; N16-C17-C18-N19 -6°; hydrogen bond N3-H···N16 2.03 Å | 3.2 |
| 3 | O1-C2-N3-C4 -3°; C2-N3-C4-C5 -3°; O1-C2-C10-C11 132°; C14-C15-N16-C17 -100°; N16-C17-C18-N19 -175° | 4.0 |